Conformers, calculated (gas phase, atoms numbered as in the SMILES, hydrogens last, machine-learned potential, ±0.1 kcal/mol)

C=C[C@H]1CCC[C@]1(/C=N/O)CN1C[C@H](N(N)C#N)[C@@H](O)[C@@H]1NC

conformer	shape	ΔE (kcal/mol)
1	C1-C2-C3-C4 130°; C6-C7-C8-N9 4°; C8-N9-O10-H35 179°; C6-C7-C11-N12 82°; C7-C11-N12-C13 -69°	0.00
2	C1-C2-C3-C4 130°; C6-C7-C8-N9 1°; C8-N9-O10-H35 -179°; C6-C7-C11-N12 62°; C7-C11-N12-C13 92°	0.49
3	C1-C2-C3-C4 12°; C6-C7-C8-N9 -121°; C8-N9-O10-H35 180°; C6-C7-C11-N12 -62°; C7-C11-N12-C13 -108°	1.71
4	C1-C2-C3-C4 131°; C6-C7-C8-N9 -9°; C8-N9-O10-H35 -175°; C6-C7-C11-N12 72°; C7-C11-N12-C13 -60°; hydrogen bond O20-H···O10 2.11 Å	3.43

C=C[C@H]1CCC[C@]1(/C=N\O)CN1C[C@@H](N(N)C#N)[C@@H](O)[C@@H]1NC

conformer	shape	ΔE (kcal/mol)
1	C1-C2-C3-C4 125°; C6-C7-C8-N9 -49°; C8-N9-O10-H35 178°; C6-C7-C11-N12 -170°; C7-C11-N12-C13 105°	0.00
2	C1-C2-C3-C4 110°; C6-C7-C8-N9 -65°; C8-N9-O10-H35 178°; C6-C7-C11-N12 179°; C7-C11-N12-C13 115°	0.83
3	C1-C2-C3-C4 120°; C6-C7-C8-N9 173°; C8-N9-O10-H35 -176°; C6-C7-C11-N12 53°; C7-C11-N12-C13 82°	1.85
4	C1-C2-C3-C4 122°; C6-C7-C8-N9 -49°; C8-N9-O10-H35 -179°; C6-C7-C11-N12 -174°; C7-C11-N12-C13 96°; hydrogen bond N16-H···O20 2.10 Å	2.79
5	C1-C2-C3-C4 112°; C6-C7-C8-N9 -46°; C8-N9-O10-H35 -176°; C6-C7-C11-N12 171°; C7-C11-N12-C13 82°	3.82

C=C[C@H]1CCC[C@@]1(/C=N/O)CN1C[C@H](N(N)C#N)[C@H](O)[C@@H]1NC

conformer	shape	ΔE (kcal/mol)
1	C1-C2-C3-C4 -3°; C6-C7-C8-N9 -136°; C8-N9-O10-H35 -176°; C6-C7-C11-N12 -65°; C7-C11-N12-C13 99°; hydrogen bond N16-H···O20 2.11 Å; hydrogen bond O20-H···N22 1.85 Å	0.00
2	C1-C2-C3-C4 -82°; C6-C7-C8-N9 24°; C8-N9-O10-H35 178°; C6-C7-C11-N12 -175°; C7-C11-N12-C13 93°; hydrogen bond N16-H···O20 2.26 Å; hydrogen bond O20-H···N22 1.85 Å	1.42
3	C1-C2-C3-C4 124°; C6-C7-C8-N9 -140°; C8-N9-O10-H35 -178°; C6-C7-C11-N12 -69°; C7-C11-N12-C13 95°; hydrogen bond N16-H···O20 2.29 Å	2.02
4	C1-C2-C3-C4 -1°; C6-C7-C8-N9 -43°; C8-N9-O10-H35 179°; C6-C7-C11-N12 -47°; C7-C11-N12-C13 162°; hydrogen bond O20-H···N22 2.15 Å	5.50
5	C1-C2-C3-C4 19°; C6-C7-C8-N9 -112°; C8-N9-O10-H35 179°; C6-C7-C11-N12 179°; C7-C11-N12-C13 66°; hydrogen bond N16-H···O20 2.10 Å; hydrogen bond O20-H···N22 1.94 Å	5.57

CP(C)[C@H]1C[C@H](O[C@H]2CC[C@@H]3C[C@H](O)N[C@H]32)CCSCO1

conformer	shape	ΔE (kcal/mol)
1	C1-P2-C4-C5 163°; C5-C6-O7-C8 150°; C6-O7-C8-C9 152°; C12-C13-O14-H41 -164°	0.00
2	C1-P2-C4-C5 66°; C5-C6-O7-C8 86°; C6-O7-C8-C9 82°; C12-C13-O14-H41 -163°	0.33
3	C1-P2-C4-C5 -89°; C5-C6-O7-C8 166°; C6-O7-C8-C9 104°; C12-C13-O14-H41 -163°	0.52
4	C1-P2-C4-C5 175°; C5-C6-O7-C8 138°; C6-O7-C8-C9 163°; C12-C13-O14-H41 -46°	1.99
5	C1-P2-C4-C5 177°; C5-C6-O7-C8 73°; C6-O7-C8-C9 129°; C12-C13-O14-H41 169°	2.31

CS(=O)(=O)c1ocnc1CN

conformer	shape	ΔE (kcal/mol)
1	C1-S2-C5-O6 -97°; N8-C9-C10-N11 150°; C9-C10-N11-H18 78°; hydrogen bond N11-H···O3 2.14 Å	0.00
2	C1-S2-C5-O6 -72°; N8-C9-C10-N11 -65°; C9-C10-N11-H18 -65°	0.21
3	C1-S2-C5-O6 65°; N8-C9-C10-N11 -53°; C9-C10-N11-H18 -65°	0.49
4	C1-S2-C5-O6 73°; N8-C9-C10-N11 103°; C9-C10-N11-H18 75°	1.15

19
CS(=O)(=O)c1ocnc1CN conformer 1, 0.00 kcal/mol
C 1.445 -1.699 -0.882
S 0.016 -1.763 0.143
O -1.142 -1.785 -0.702
O 0.205 -2.762 1.144
C 0.019 -0.207 0.947
O 0.561 -0.160 2.205
C 0.385 1.116 2.579
N -0.188 1.872 1.703
C -0.431 1.035 0.621
C -1.082 1.574 -0.610
N -0.656 0.878 -1.820
H 2.321 -1.609 -0.246
H 1.339 -0.849 -1.551
H 1.466 -2.638 -1.432
H 0.735 1.387 3.559
H -2.166 1.568 -0.453
H -0.779 2.617 -0.678
H -1.140 -0.007 -1.900
H -0.905 1.432 -2.628

19
CS(=O)(=O)c1ocnc1CN conformer 2, 0.21 kcal/mol
C -1.582 -2.331 -0.578
S -0.145 -1.461 -1.109
O -0.173 -1.392 -2.535
O 0.991 -1.984 -0.416
C -0.393 0.149 -0.481
O -1.354 0.918 -1.088
C -1.277 2.090 -0.432
N -0.390 2.140 0.503
C 0.202 0.879 0.498
C 1.326 0.570 1.435
N 2.533 1.345 1.172
H -2.460 -1.837 -0.987
H -1.490 -3.336 -0.984
H -1.603 -2.353 0.508
H -1.956 2.864 -0.744
H 1.566 -0.488 1.380
H 0.990 0.793 2.447
H 2.907 1.101 0.264
H 2.308 2.332 1.146

19
CS(=O)(=O)c1ocnc1CN conformer 3, 0.49 kcal/mol
C 1.073 2.525 0.455
S -0.104 1.479 1.247
O 0.136 1.534 2.653
O -1.400 1.752 0.708
C 0.333 -0.112 0.673
O 1.560 -0.597 1.052
C 1.592 -1.826 0.505
N 0.539 -2.160 -0.160
C -0.305 -1.054 -0.068
C -1.643 -1.069 -0.738
N -1.587 -1.402 -2.155
H 2.070 2.233 0.772
H 0.846 3.533 0.793
H 0.952 2.445 -0.622
H 2.482 -2.406 0.672
H -2.261 -1.815 -0.237
H -2.125 -0.105 -0.606
H -1.081 -0.687 -2.662
H -1.078 -2.267 -2.283

19
CS(=O)(=O)c1ocnc1CN conformer 4, 1.15 kcal/mol
C 2.404 0.138 1.302
S 1.611 -0.447 -0.159
O 2.503 -0.245 -1.255
O 1.051 -1.738 0.111
C 0.245 0.617 -0.339
O 0.473 1.906 -0.740
C -0.764 2.431 -0.813
N -1.724 1.624 -0.510
C -1.093 0.427 -0.193
C -1.856 -0.800 0.185
N -1.886 -1.737 -0.937
H 2.683 1.177 1.151
H 3.292 -0.478 1.427
H 1.729 0.021 2.144
H -0.834 3.461 -1.113
H -1.421 -1.224 1.095
H -2.874 -0.484 0.405
H -0.979 -2.182 -1.013
H -2.558 -2.468 -0.749

COC(=O)N1CCO[C@H](C#N)C1

conformer	shape	ΔE (kcal/mol)
1	C1-O2-C3-O4 2°; O2-C3-N5-C6 -174°	0.00
2	C1-O2-C3-O4 -1°; O2-C3-N5-C6 171°	0.70
3	C1-O2-C3-O4 1°; O2-C3-N5-C6 -12°	0.84
4	C1-O2-C3-O4 2°; O2-C3-N5-C6 -171°	0.85
5	C1-O2-C3-O4 1°; O2-C3-N5-C6 8°	4.40